**Computed geometry and vibrations (isolated molecules, Å, at the energy minimum)**

C=C[C@@H](N/C=C/N)OC(F)(F)F, C6H9F3N2O:

Harmonic vibrations (cm^-1): 34, 38, 65, 72, 105, 146, 183, 232, 250, 296, 342, 382, 425, 434, 474, 547, 572, 612, 641, 673, 703, 725, 751, 813, 862, 931, 965, 969, 1002, 1018, 1078, 1114, 1164, 1175, 1207, 1241, 1267, 1310, 1320, 1331, 1338, 1380, 1418, 1453, 1511, 1656, 1702, 1754, 3071, 3164, 3164, 3171, 3186, 3260, 3536, 3557, 3635
Zero-point energy: 415 kJ/mol
Entropy at 298.15 K (vibrations below 60 cm^-1 counted as 60): 470.8 J/(mol K)
Rotational constants (GHz): 1.173, 0.640, 0.466

21
C=C[C@@H](N/C=C/N)OC(F)(F)F
F 2.31 -0.34 -2.20
H -2.88 -1.24 -2.92
N 1.57 0.13 3.55
C -1.96 -0.98 -2.43
F 1.83 1.32 -0.92
H 0.56 -1.41 2.55
C 0.10 0.42 1.64
H -1.14 -1.02 0.91
N -0.91 -0.05 0.77
C 0.74 -0.35 2.53
F 0.80 1.08 -2.78
O 0.42 -0.40 -1.16
C -1.97 -0.17 -1.37
H 1.85 1.09 3.42
H -0.60 1.34 -0.69
H 2.39 -0.44 3.68
C 1.32 0.40 -1.75
C -0.76 0.26 -0.60
H -1.04 -1.39 -2.81
H -2.90 0.24 -0.99
H 0.28 1.49 1.59

C=C[C@@H](N/C=C\N)OC(F)(F)F, C6H9F3N2O:

Harmonic vibrations (cm^-1): 20, 43, 55, 79, 97, 170, 182, 205, 248, 365, 393, 414, 438, 470, 518, 561, 587, 630, 651, 674, 690, 728, 748, 774, 868, 929, 963, 966, 999, 1015, 1063, 1106, 1116, 1180, 1210, 1223, 1266, 1308, 1313, 1328, 1339, 1412, 1434, 1453, 1497, 1644, 1702, 1732, 3080, 3164, 3184, 3194, 3216, 3260, 3519, 3542, 3659
Zero-point energy: 416 kJ/mol
Entropy at 298.15 K (vibrations below 60 cm^-1 counted as 60): 467.4 J/(mol K)
Rotational constants (GHz): 1.390, 0.560, 0.437

21
C=C[C@@H](N/C=C\N)OC(F)(F)F
H 2.42 -2.52 1.59
C -1.61 2.50 -0.60
H 4.06 -0.85 1.67
H -1.64 3.56 -0.78
C 0.97 -1.21 0.83
C -0.47 1.83 -0.74
F -2.32 -0.31 -2.27
H 2.97 0.34 1.25
C 2.17 -1.50 1.35
H 0.25 -1.99 0.62
O -1.60 -0.23 -0.16
H 0.44 2.33 -1.03
C -0.30 0.36 -0.49
N 3.11 -0.54 1.72
C -2.17 -0.97 -1.11
H 0.36 0.66 1.39
H -2.52 2.01 -0.31
F -3.36 -1.36 -0.69
F -1.46 -2.07 -1.40
N 0.63 0.14 0.56
H 0.07 -0.15 -1.39

C=C[C@@H](N/C=C/N)[S@@](C)=O, C6H12N2OS:

Harmonic vibrations (cm^-1): 52, 67, 73, 89, 166, 188, 204, 245, 247, 279, 306, 354, 356, 381, 434, 488, 557, 662, 701, 714, 750, 809, 840, 912, 946, 953, 958, 964, 1024, 1045, 1074, 1103, 1177, 1198, 1236, 1241, 1318, 1328, 1331, 1352, 1363, 1456, 1465, 1474, 1520, 1653, 1689, 1731, 3042, 3062, 3145, 3147, 3158, 3158, 3176, 3178, 3240, 3509, 3546, 3649
Zero-point energy: 475 kJ/mol
Entropy at 298.15 K (vibrations below 60 cm^-1 counted as 60): 458.2 J/(mol K)
Rotational constants (GHz): 1.542, 0.794, 0.591

22
C=C[C@@H](N/C=C/N)[S@@](C)=O
C 0.12 0.88 -0.19
C -0.50 2.43 1.66
S -1.27 -0.17 -0.88
C 1.54 -1.01 0.35
H -0.15 0.38 1.94
H 2.01 -3.32 1.45
O -0.74 -0.63 -2.20
H -0.73 2.62 2.69
N 1.35 0.18 -0.41
H -0.53 3.27 0.97
H -1.91 1.87 -1.91
C -0.17 1.21 1.23
H 1.42 -0.03 -1.40
C 1.50 -2.24 -0.19
C -2.39 1.19 -1.22
H 1.20 -2.35 -1.22
N 1.92 -3.41 0.45
H -2.65 1.68 -0.28
H 1.34 -4.21 0.22
H 1.82 -0.87 1.39
H -3.29 0.76 -1.67
H 0.12 1.78 -0.81